Calculated reaction energies (gas phase, 298.15 K, from a machine-learned potential, ±0.03 eV)

reaction	reaction enthalpy (eV)
C#Cc1nccc(O)n1 + nitric acid (O[N+](=O)[O-]) -> C#Cc1nc(O)cc([N+](=O)[O-])n1 + water (O)	-1.107
C#Cc1nccc(O)n1 + chlorine (ClCl) -> C#Cc1nc(O)cc(Cl)n1 + hydrogen chloride (Cl)	-1.298
C#Cc1nccc(O)n1 + hydrogen ([H][H]) -> C=Cc1nccc(O)n1	-2.023
C#Cc1nccc(O)n1 + chlorine (ClCl) -> C#Cc1ncc(Cl)c(O)n1 + hydrogen chloride (Cl)	-1.116
C#Cc1nccc(O)n1 + methane (C) -> acetylene (C#C) + Cc1nccc(O)n1	0.072
C#Cc1nccc(O)n1 + nitric acid (O[N+](=O)[O-]) -> C#Cc1ncc([N+](=O)[O-])c(O)n1 + water (O)	-1.087
CC#CC1CCN=N1 + chlorine (ClCl) -> CC#CC1CC(Cl)N=N1 + hydrogen chloride (Cl)	-1.230
CC#CC1CCN=N1 + hydrogen ([H][H]) -> CC=CC1CCN=N1	-1.755
CC#CC1CCN=N1 + methane (C) -> C#CC1CCN=N1 + ethane (CC)	0.320
CC#CC1CCN=N1 + chlorine (ClCl) -> CC#CC1N=NCC1Cl + hydrogen chloride (Cl)	-1.242
C#Cc1cc(OC(C)=O)ccn1 + chlorine (ClCl) -> C#Cc1cc(OC(=O)CCl)ccn1 + hydrogen chloride (Cl)	-0.964
C#Cc1cc(OC(C)=O)ccn1 + nitric acid (O[N+](=O)[O-]) -> C#Cc1cc(OC(C)=O)c([N+](=O)[O-])cn1 + water (O)	-1.065
C#Cc1cc(OC(C)=O)ccn1 + methane (C) -> C#Cc1cc(OC=O)ccn1 + ethane (CC)	0.459
C#Cc1cc(OC(C)=O)ccn1 + hydrogen ([H][H]) -> C=Cc1cc(OC(C)=O)ccn1	-1.923
C#Cc1cc(OC(C)=O)ccn1 + chlorine (ClCl) -> C#Cc1nccc(OC(C)=O)c1Cl + hydrogen chloride (Cl)	-1.149
C#Cc1cc(OC(C)=O)ccn1 + nitric acid (O[N+](=O)[O-]) -> C#Cc1cc(OC(C)=O)cc([N+](=O)[O-])n1 + water (O)	-1.187
C#Cc1cc(OC(C)=O)ccn1 + chlorine (ClCl) -> C#Cc1cc(OC(C)=O)c(Cl)cn1 + hydrogen chloride (Cl)	-1.181
C#Cc1cc(OC(C)=O)ccn1 + water (O) -> C#Cc1cc(O)ccn1 + acetic acid (CC(=O)O)	-0.162
C=C(C)C(=O)C(=O)CCl + water (O) -> C=C(C)C(=O)C(=O)CO + hydrogen chloride (Cl)	0.097
C=C(C)C(=O)C(=O)CCl + chlorine (ClCl) -> C=C(C)C(=O)C(=O)C(Cl)Cl + hydrogen chloride (Cl)	-1.047
C=C(C)C(=O)C(=O)CCl + 1,3-butadiene (C=CC=C) -> CC1(C(=O)C(=O)CCl)CC=CCC1	-1.610
C=C(C)C(=O)C(=O)CCl + water (O) -> CC(C)(O)C(=O)C(=O)CCl	-0.495
C=C(C)C(=O)C(=O)CCl + hydrogen ([H][H]) -> C=C(C)C(=O)C(O)CCl	-0.981
C=C(C)C(=O)C(=O)CCl + water (O) -> CC(CO)C(=O)C(=O)CCl	-0.317
C=C(C)C(=O)C(=O)CCl + hydrogen cyanide (C#N) -> C=C(C)C(O)(C#N)C(=O)CCl	-0.487
C=C(C)C(=O)C(=O)CCl + water (O) -> C=C(C)C(=O)C(O)(O)CCl	-0.467
Sc1ccnc(C2CC2)n1 + chlorine (ClCl) -> Sc1cc(Cl)nc(C2CC2)n1 + hydrogen chloride (Cl)	-1.344
Sc1ccnc(C2CC2)n1 + nitric acid (O[N+](=O)[O-]) -> O=[N+]([O-])c1cc(S)nc(C2CC2)n1 + water (O)	-1.186
Sc1ccnc(C2CC2)n1 + chlorine (ClCl) -> Sc1ccnc(C2(Cl)CC2)n1 + hydrogen chloride (Cl)	-1.120
Sc1ccnc(C2CC2)n1 + chlorine (ClCl) -> Sc1nc(C2CC2)ncc1Cl + hydrogen chloride (Cl)	-0.994
Sc1ccnc(C2CC2)n1 + hydrogen ([H][H]) -> CC(C)c1nccc(S)n1	-1.529
Sc1ccnc(C2CC2)n1 + chlorine (ClCl) -> Sc1ccnc(C2CC2Cl)n1 + hydrogen chloride (Cl)	-1.201
Sc1ccnc(C2CC2)n1 + nitric acid (O[N+](=O)[O-]) -> O=[N+]([O-])c1cnc(C2CC2)nc1S + water (O)	-1.137
Sc1ccnc(C2CC2)n1 + hydrogen ([H][H]) -> CCCc1nccc(S)n1	-1.472
CCc1ccc(C=O)cn1 + chlorine (ClCl) -> O=Cc1ccc(CCCl)nc1 + hydrogen chloride (Cl)	-1.249
CCc1ccc(C=O)cn1 + nitric acid (O[N+](=O)[O-]) -> CCc1ncc(C=O)cc1[N+](=O)[O-] + water (O)	-1.075
CCc1ccc(C=O)cn1 + nitric acid (O[N+](=O)[O-]) -> CCc1ccc(C=O)c([N+](=O)[O-])n1 + water (O)	-1.074
CCc1ccc(C=O)cn1 + hydroxylamine (NO) -> CCc1ccc(C=NO)cn1 + water (O)	-0.554
CCc1ccc(C=O)cn1 + water (O) -> CCc1ccc(C(O)O)cn1	-0.142
CCc1ccc(C=O)cn1 + chlorine (ClCl) -> CC(Cl)c1ccc(C=O)cn1 + hydrogen chloride (Cl)	-1.273
CCc1ccc(C=O)cn1 + methane (C) -> formaldehyde (C=O) + CCc1ccc(C)cn1	0.526
CCc1ccc(C=O)cn1 + hydrogen ([H][H]) -> CCc1ccc(CO)cn1	-0.611
COc1ccc(CC(=O)CBr)cc1 + nitric acid (O[N+](=O)[O-]) -> COc1ccc(CC(=O)CBr)cc1[N+](=O)[O-] + water (O)	-1.043
COc1ccc(CC(=O)CBr)cc1 + chlorine (ClCl) -> COc1ccc(CC(=O)CBr)c(Cl)c1 + hydrogen chloride (Cl)	-1.292
COc1ccc(CC(=O)CBr)cc1 + hydrogen cyanide (C#N) -> COc1ccc(CC(O)(C#N)CBr)cc1	-0.552
COc1ccc(CC(=O)CBr)cc1 + chlorine (ClCl) -> COc1ccc(CC(=O)CBr)cc1Cl + hydrogen chloride (Cl)	-1.187
COc1ccc(CC(=O)CBr)cc1 + chlorine (ClCl) -> O=C(CBr)Cc1ccc(OCCl)cc1 + hydrogen chloride (Cl)	-1.300
COc1ccc(CC(=O)CBr)cc1 + hydrogen ([H][H]) -> COc1ccc(CC(O)CBr)cc1	-0.787
COc1ccc(CC(=O)CBr)cc1 + methanol (CO) -> COc1ccc(CC(O)(CBr)OC)cc1	-0.495
COc1ccc(CC(=O)CBr)cc1 + hydrogen chloride (Cl) -> COc1ccc(CC(=O)CCl)cc1 + hydrogen bromide (Br)	0.115
CC(C)N1CCC(C#N)CC1 + water (O) -> CC(C)N1CCC(C(N)=O)CC1	-0.698
CC(C)N1CCC(C#N)CC1 + methane (C) -> hydrogen cyanide (C#N) + CC1CCN(C(C)C)CC1	0.415
CC(C)N1CCC(C#N)CC1 + chlorine (ClCl) -> CC(C)N1CCC(Cl)(C#N)CC1 + hydrogen chloride (Cl)	-1.164
C=Cc1cc(=O)c2ccccc2o1 + hydrogen bromide (Br) -> CC(Br)c1cc(=O)c2ccccc2o1	-0.634
C=Cc1cc(=O)c2ccccc2o1 + hydrogen bromide (Br) -> O=c1cc(CCBr)oc2ccccc12	-0.620
C=Cc1cc(=O)c2ccccc2o1 + hydrogen chloride (Cl) -> CC(Cl)c1cc(=O)c2ccccc2o1	-0.529
C=Cc1cc(=O)c2ccccc2o1 + hydrogen chloride (Cl) -> O=c1cc(CCCl)oc2ccccc12	-0.524
C=Cc1cc(=O)c2ccccc2o1 + methane (C) -> ethylene (C=C) + Cc1cc(=O)c2ccccc2o1	0.269
C=Cc1cc(=O)c2ccccc2o1 + bromine (BrBr) -> O=c1cc(C(Br)CBr)oc2ccccc12	-1.056
C=Cc1cc(=O)c2ccccc2o1 + hydrogen ([H][H]) -> CCc1cc(=O)c2ccccc2o1	-1.243
C=Cc1cc(=O)c2ccccc2o1 + nitric acid (O[N+](=O)[O-]) -> C=Cc1cc(=O)c2cccc([N+](=O)[O-])c2o1 + water (O)	-1.035
CC(F)CC(N)=O + chlorine (ClCl) -> NC(=O)CC(F)CCl + hydrogen chloride (Cl)	-1.159
CC(F)CC(N)=O + methane (C) -> CCC(C)F + formamide (NC=O)	0.368
CC(F)CC(N)=O + water (O) -> CC(F)CC(=O)O + ammonia (N)	0.064
CC(F)CC(N)=O + methane (C) -> CC(C)F + acetamide (CC(N)=O)	0.111
CC(F)CC(N)=O + chlorine (ClCl) -> CC(F)(Cl)CC(N)=O + hydrogen chloride (Cl)	-1.354
C#CCN(C)C(=O)CS(C)(=O)=O + hydrogen ([H][H]) -> C=CCN(C)C(=O)CS(C)(=O)=O	-1.874
C#CCN(C)C(=O)CS(C)(=O)=O + methane (C) -> propyne (C#CC) + CN(C)C(=O)CS(C)(=O)=O	0.055
C#CCN(C)C(=O)CS(C)(=O)=O + methane (C) -> C#CCN(C)C(C)=O + dimethyl sulfone (CS(C)(=O)=O)	0.118
C#CCN(C)C(=O)CS(C)(=O)=O + chlorine (ClCl) -> C#CCN(CCl)C(=O)CS(C)(=O)=O + hydrogen chloride (Cl)	-1.292
C#CCN(C)C(=O)CS(C)(=O)=O + water (O) -> C#CCNC + CS(=O)(=O)CC(=O)O	0.363
C#CCN(C)C(=O)CS(C)(=O)=O + chlorine (ClCl) -> C#CC(Cl)N(C)C(=O)CS(C)(=O)=O + hydrogen chloride (Cl)	-1.169
Cc1nnccc1NCN + chlorine (ClCl) -> Cc1nnc(Cl)cc1NCN + hydrogen chloride (Cl)	-1.302
Cc1nnccc1NCN + chlorine (ClCl) -> NCNc1ccnnc1CCl + hydrogen chloride (Cl)	-1.202
Cc1nnccc1NCN + chlorine (ClCl) -> Cc1nnccc1NC(N)Cl + hydrogen chloride (Cl)	-1.438
Cc1nnccc1NCN + chlorine (ClCl) -> Cc1nncc(Cl)c1NCN + hydrogen chloride (Cl)	-1.108
Cc1nnccc1NCN + nitric acid (O[N+](=O)[O-]) -> Cc1nncc([N+](=O)[O-])c1NCN + water (O)	-1.040
Cc1nnccc1NCN + nitric acid (O[N+](=O)[O-]) -> Cc1nnc([N+](=O)[O-])cc1NCN + water (O)	-1.194